Calculated electron affinities of radicals (isolated molecules, 298.15 K, ±0.5 kcal/mol)

radical,anion,electron affinity (kcal/mol)
C#CN[C](N)C(=O)O,C#CN[C-](N)C(=O)O,27.7
[C]#CNC(N)C(=O)O,[C-]#CNC(N)C(=O)O,60.6
C#C[N]C(N)C(=O)O,C#C[N-]C(N)C(=O)O,61.1